Relaxed molecules: calculated positions (Å); atoms in the order of the SMILES, hydrogens last

atom,x (Å),y (Å),z (Å)
O1,-0.851,0.704,4.219
C2,0.344,0.080,3.947
Br3,0.393,-1.742,4.785
C4,0.549,-0.095,2.491
C5,-0.351,0.284,1.579
C6,-0.206,0.127,0.129
C7,0.754,-0.710,-0.450
C8,0.858,-0.825,-1.828
C9,-0.002,-0.105,-2.649
C10,0.106,-0.192,-4.141
F11,0.869,-1.215,-4.535
F12,-1.094,-0.343,-4.715
F13,0.643,0.921,-4.663
C14,-0.969,0.727,-2.093
C15,-1.069,0.834,-0.715
H16,-0.935,0.810,5.170
H17,1.194,0.558,4.432
H18,1.487,-0.556,2.215
H19,-1.260,0.762,1.922
H20,1.411,-1.296,0.177
H21,1.596,-1.482,-2.263
H22,-1.641,1.279,-2.734
H23,-1.823,1.476,-0.280

Bonds of each atom but hydrogen, with their lengths:
O1: C2 1.375, H16 0.961
C2: O1 1.375, Br3 2.006, C4 1.481, H17 1.089
Br3: C2 2.006
C4: C2 1.481, C5 1.336, H18 1.081
C5: C4 1.336, C6 1.466, H19 1.083
C6: C5 1.466, C7 1.399, C15 1.399
C7: C6 1.399, C8 1.387, H20 1.081
C8: C7 1.387, C9 1.390, H21 1.080
C9: C8 1.390, C10 1.498, C14 1.392
C10: C9 1.498, F11 1.336, F12 1.339, F13 1.341
F11: C10 1.336
F12: C10 1.339
F13: C10 1.341
C14: C9 1.392, C15 1.386, H22 1.080
C15: C6 1.399, C14 1.386, H23 1.082

Double bond: C4=C5
Aromatic bonds: C6:C7, C6:C15, C7:C8, C8:C9, C9:C14, C14:C15

C2 [C@@H]: H17, Br3, C4 clockwise seen from O1
C4=C5 E: C2 and C6 on opposite sides

SMILES: O[C@@H](Br)/C=C/c1ccc(C(F)(F)F)cc1


atom,x (Å),y (Å),z (Å)
N1,-2.791,-1.321,-2.364
C2,-2.695,-0.639,-1.436
C3,-2.534,0.223,-0.264
C4,-1.083,0.523,0.045
C5,-0.074,0.710,-1.051
C6,0.002,-0.495,-0.153
C7,1.080,-0.653,0.867
C8,1.922,0.511,1.306
C9,2.523,-0.578,0.460
H10,-3.081,1.148,-0.453
H11,-3.013,-0.271,0.583
H12,-0.958,1.161,0.910
H13,0.654,1.499,-0.934
H14,-0.399,0.537,-2.067
H15,-0.307,-1.419,-0.626
H16,0.849,-1.369,1.643
H17,2.202,0.555,2.347
H18,1.759,1.473,0.844
H19,2.722,-0.341,-0.576
H20,3.225,-1.255,0.921

Bonds of each atom but hydrogen, with their lengths:
N1: C2 1.156
C2: N1 1.156, C3 1.464
C3: C2 1.464, C4 1.514, H10 1.091, H11 1.091
C4: C3 1.514, C5 1.501, C6 1.501, H12 1.082
C5: C4 1.501, C6 1.505, H13 1.080, H14 1.081
C6: C4 1.501, C5 1.505, C7 1.492, H15 1.083
C7: C6 1.492, C8 1.502, C9 1.501, H16 1.081
C8: C7 1.502, C9 1.504, H17 1.079, H18 1.080
C9: C7 1.501, C8 1.504, H19 1.081, H20 1.079

Triple bond: N1#C2

SMILES: N#CC[C@@H]1C[C@H]1C1CC1


atom,x (Å),y (Å),z (Å)
O1,-0.123,2.632,0.113
C2,-0.841,2.652,-0.852
O3,-1.364,3.794,-1.343
C4,-1.302,1.458,-1.656
C5,-0.554,0.210,-1.298
C6,0.316,-0.392,-2.199
C7,1.065,-1.499,-1.811
C8,0.971,-1.984,-0.513
C9,0.103,-1.392,0.405
C10,0.091,-1.802,1.848
C11,0.974,-0.873,2.685
O12,0.488,0.453,2.735
C13,-0.674,-0.315,-0.014
H14,-1.050,4.505,-0.770
H15,-2.372,1.354,-1.464
H16,-1.202,1.703,-2.713
H17,0.417,0.006,-3.201
H18,1.735,-1.971,-2.517
H19,1.578,-2.827,-0.206
H20,-0.922,-1.767,2.249
H21,0.462,-2.824,1.953
H22,0.994,-1.221,3.715
H23,1.999,-0.900,2.298
H24,0.565,0.855,1.864
H25,-1.354,0.147,0.691

Bonds of each atom but hydrogen, with their lengths:
O1: C2 1.203
C2: O1 1.203, O3 1.349, C4 1.511
O3: C2 1.349, H14 0.966
C4: C2 1.511, C5 1.498, H15 1.092, H16 1.090
C5: C4 1.498, C6 1.390, C13 1.392
C6: C5 1.390, C7 1.392, H17 1.083
C7: C6 1.392, C8 1.389, H18 1.082
C8: C7 1.389, C9 1.395, H19 1.083
C9: C8 1.395, C10 1.500, C13 1.393
C10: C9 1.500, C11 1.531, H20 1.090, H21 1.092
C11: C10 1.531, O12 1.413, H22 1.087, H23 1.096
O12: C11 1.413, H24 0.962
C13: C5 1.392, C9 1.393, H25 1.083

Double bond: O1=C2
Aromatic bonds: C5:C6, C5:C13, C6:C7, C7:C8, C8:C9, C9:C13

SMILES: O=C(O)Cc1cccc(CCO)c1


atom,x (Å),y (Å),z (Å)
F1,-3.023,-1.045,0.718
C2,-2.253,-1.992,1.276
F3,-1.783,-1.489,2.424
F4,-3.064,-3.010,1.593
C5,-1.165,-2.418,0.357
C6,0.116,-2.951,0.917
C7,0.092,-1.584,0.287
C8,0.734,-1.376,-1.023
C9,1.102,-0.198,-1.547
C10,0.877,1.133,-0.961
C11,1.874,2.108,-1.068
C12,1.700,3.370,-0.519
C13,0.514,3.688,0.135
C14,-0.498,2.738,0.225
C15,-0.320,1.473,-0.321
H16,-1.538,-2.838,-0.566
H17,0.212,-3.000,1.990
H18,0.592,-3.749,0.366
H19,0.130,-0.753,0.977
H20,0.956,-2.275,-1.588
H21,1.643,-0.214,-2.486
H22,2.796,1.865,-1.581
H23,2.486,4.107,-0.603
H24,0.375,4.671,0.561
H25,-1.431,2.984,0.712
H26,-1.125,0.752,-0.274

Bonds of each atom but hydrogen, with their lengths:
F1: C2 1.342
C2: F1 1.342, F3 1.339, F4 1.340, C5 1.487
F3: C2 1.339
F4: C2 1.340
C5: C2 1.487, C6 1.496, C7 1.510, H16 1.080
C6: C5 1.496, C7 1.505, H17 1.078, H18 1.080
C7: C5 1.510, C6 1.505, C8 1.474, H19 1.081
C8: C7 1.474, C9 1.341, H20 1.085
C9: C8 1.341, C10 1.472, H21 1.084
C10: C9 1.472, C11 1.399, C15 1.399
C11: C10 1.399, C12 1.387, H22 1.083
C12: C11 1.387, C13 1.391, H23 1.081
C13: C12 1.391, C14 1.391, H24 1.080
C14: C13 1.391, C15 1.389, H25 1.081
C15: C10 1.399, C14 1.389, H26 1.082

Double bond: C8=C9
Aromatic bonds: C10:C11, C10:C15, C11:C12, C12:C13, C13:C14, C14:C15

C8=C9 Z: C7 and C10 on the same side

SMILES: FC(F)(F)[C@@H]1C[C@H]1/C=C\c1ccccc1


atom,x (Å),y (Å),z (Å)
C1,-4.148,-3.062,1.721
C2,-3.219,-2.054,1.225
C3,-2.440,-1.226,0.809
C4,-1.553,-0.234,0.311
C5,-0.226,-0.425,0.208
C6,0.745,0.545,-0.299
C7,0.395,1.827,-0.742
C8,1.357,2.706,-1.216
C9,2.695,2.331,-1.264
C10,3.056,1.059,-0.824
C11,4.432,0.653,-0.863
N12,5.542,0.326,-0.893
C13,2.090,0.174,-0.346
H14,-4.992,-2.592,2.224
H15,-3.654,-3.726,2.428
H16,-4.533,-3.664,0.901
H17,-2.001,0.703,0.007
H18,0.179,-1.380,0.523
H19,-0.638,2.146,-0.715
H20,1.066,3.690,-1.553
H21,3.451,3.009,-1.631
H22,2.388,-0.810,-0.011

Bonds of each atom but hydrogen, with their lengths:
C1: C2 1.458, H14 1.089, H15 1.088, H16 1.088
C2: C1 1.458, C3 1.211
C3: C2 1.211, C4 1.421
C4: C3 1.421, C5 1.345, H17 1.082
C5: C4 1.345, C6 1.463, H18 1.084
C6: C5 1.463, C7 1.401, C13 1.396
C7: C6 1.401, C8 1.387, H19 1.081
C8: C7 1.387, C9 1.390, H20 1.080
C9: C8 1.390, C10 1.394, H21 1.080
C10: C9 1.394, C11 1.435, C13 1.395
C11: C10 1.435, N12 1.158
N12: C11 1.158
C13: C6 1.396, C10 1.395, H22 1.081

Double bond: C4=C5
Triple bonds: C2#C3, C11#N12
Aromatic bonds: C6:C7, C6:C13, C7:C8, C8:C9, C9:C10, C10:C13

C4=C5 E: C3 and C6 on opposite sides

SMILES: CC#C/C=C/c1cccc(C#N)c1


atom,x (Å),y (Å),z (Å)
C1,-2.634,1.539,1.389
C2,-2.231,1.559,-0.082
C3,-2.605,0.291,-0.785
C4,-1.796,-0.402,-1.586
O5,-0.543,0.028,-1.901
C6,0.360,-1.008,-2.258
C7,0.800,-1.832,-1.053
C8,1.466,-0.991,-0.001
C9,0.712,-0.394,1.008
C10,1.315,0.424,1.957
C11,2.685,0.656,1.908
C12,3.448,0.064,0.906
C13,2.840,-0.753,-0.040
H14,-3.705,1.368,1.498
H15,-2.117,0.743,1.926
H16,-2.395,2.484,1.874
H17,-2.721,2.405,-0.573
H18,-1.158,1.720,-0.180
H19,-3.606,-0.096,-0.650
H20,-2.109,-1.326,-2.067
H21,-0.101,-1.656,-3.010
H22,1.214,-0.505,-2.707
H23,1.482,-2.607,-1.408
H24,-0.072,-2.334,-0.631
H25,-0.355,-0.571,1.042
H26,0.715,0.883,2.730
H27,3.157,1.290,2.645
H28,4.515,0.234,0.865
H29,3.439,-1.216,-0.815

Bonds of each atom but hydrogen, with their lengths:
C1: C2 1.525, H14 1.090, H15 1.091, H16 1.089
C2: C1 1.525, C3 1.497, H17 1.094, H18 1.089
C3: C2 1.497, C4 1.333, H19 1.082
C4: C3 1.333, O5 1.362, H20 1.088
O5: C4 1.362, C6 1.420
C6: O5 1.420, C7 1.525, H21 1.094, H22 1.088
C7: C6 1.525, C8 1.503, H23 1.092, H24 1.091
C8: C7 1.503, C9 1.394, C13 1.395
C9: C8 1.394, C10 1.390, H25 1.082
C10: C9 1.390, C11 1.390, H26 1.081
C11: C10 1.390, C12 1.392, H27 1.081
C12: C11 1.392, C13 1.390, H28 1.081
C13: C8 1.395, C12 1.390, H29 1.083

Double bond: C3=C4
Aromatic bonds: C8:C9, C8:C13, C9:C10, C10:C11, C11:C12, C12:C13

C3=C4 Z: C2 and O5 on the same side

SMILES: CC/C=C\OCCc1ccccc1